Calculated conformers of O[C@H](/C=C/C(F)F)c1cccs1 (isolated molecules, atoms numbered as in the SMILES, hydrogens last, ±0.004 eV):

| conformer | shape | relative energy (eV) |
| --- | --- | --- |
| 1 | H13-O1-C2-C3 170°; O1-C2-C3-C4 -2°; C3-C4-C5-F6 -121°; O1-C2-C8-C9 -119° | 0.000 |
| 2 | H13-O1-C2-C3 87°; O1-C2-C3-C4 -4°; C3-C4-C5-F6 -125°; O1-C2-C8-C9 96° | 0.018 |
| 3 | H13-O1-C2-C3 87°; O1-C2-C3-C4 -2°; C3-C4-C5-F6 -122°; O1-C2-C8-C9 -92° | 0.026 |
| 4 | H13-O1-C2-C3 -52°; O1-C2-C3-C4 120°; C3-C4-C5-F6 -121°; O1-C2-C8-C9 -147° | 0.046 |
| 5 | H13-O1-C2-C3 175°; O1-C2-C3-C4 -136°; C3-C4-C5-F6 -123°; O1-C2-C8-C9 47° | 0.051 |